**Calculated electron affinities of radicals (isolated molecules, 298.15 K, from a machine-learned potential, ±0.019 eV)**

radical: anion; electron affinity (eV)
- [CH2]C(=O)SCCC: [CH2-]C(=O)SCCC; 2.136